# Acidities, computed (isolated molecules, 298.15 K, ±0.03 eV)

## COc1cc2cccc(SC)c2[nH]1

ion formed	atom	deprotonation enthalpy (eV)
COc1cc2cccc(SC)c2[n-]1	N	14.813

## COc1cc2cccc([N+](=O)[O-])c2[nH]1

ion formed	atom	deprotonation enthalpy (eV)
COc1cc2cccc([N+](=O)[O-])c2[n-]1	N	14.715

## COc1cc2ccccc2[nH]1

ion formed	atom	deprotonation enthalpy (eV)
COc1cc2ccccc2[n-]1	N	14.966

## COc1cccc2cc(-c3ccccc3)[nH]c12

ion formed	atom	deprotonation enthalpy (eV)
COc1cccc2cc(-c3ccccc3)[n-]c12	N	14.993

## COc1cccc2cc(C#N)[nH]c12

ion formed	atom	deprotonation enthalpy (eV)
COc1cccc2cc(C#N)[n-]c12	N	14.594

## COc1cccc2cc(C(=O)O)[nH]c12

ion formed	atom	deprotonation enthalpy (eV)
COc1cccc2cc(C(=O)[O-])[nH]c12	O	14.552
COc1cccc2cc(C(=O)O)[n-]c12	N	14.581

## COc1cccc2cc(C(C)(C)C)[nH]c12

ion formed	atom	deprotonation enthalpy (eV)
COc1cccc2cc(C(C)(C)C)[n-]c12	N	15.086

## COc1cccc2cc(C(C)=O)[nH]c12

ion formed	atom	deprotonation enthalpy (eV)
COc1cccc2cc(C(C)=O)[n-]c12	N	14.843
[CH2-]C(=O)c1cc2cccc(OC)c2[nH]1	C	15.523